Calculated conformers (gas phase, atoms numbered as in the SMILES, hydrogens last, ±0.4 kJ/mol):

O=C(Nc1cnsn1)c1ccccn1:

conformer  shape                                                                                 relative energy (kJ/mol)
1          O1-C2-N3-C4 0°; C2-N3-C4-C5 0°; O1-C2-C9-C10 0°                                       0.00
2          O1-C2-N3-C4 -1°; C2-N3-C4-C5 -180°; O1-C2-C9-C10 0°; hydrogen bond N3-H···N14 2.10 Å  24.38

NC(=O)/C=C(/O)CCCl:

conformer  shape                                                                                          relative energy (kJ/mol)
1          H10-N1-C2-O3 -168°; N1-C2-C4-C5 -171°; C4-C5-O6-H13 162°; C4-C5-C7-C8 -93°; C5-C7-C8-Cl9 -65°  0.00
2          H10-N1-C2-O3 165°; N1-C2-C4-C5 171°; C4-C5-O6-H13 -2°; C4-C5-C7-C8 86°; C5-C7-C8-Cl9 174°      4.79
3          H10-N1-C2-O3 162°; N1-C2-C4-C5 170°; C4-C5-O6-H13 1°; C4-C5-C7-C8 -124°; C5-C7-C8-Cl9 63°      6.70
4          H10-N1-C2-O3 167°; N1-C2-C4-C5 172°; C4-C5-O6-H13 176°; C4-C5-C7-C8 85°; C5-C7-C8-Cl9 172°     7.54

NC(=O)/C=C(\O)CCCl:

conformer  shape                                                                                                                         relative energy (kJ/mol)
1          H10-N1-C2-O3 171°; N1-C2-C4-C5 180°; C4-C5-O6-H13 0°; C4-C5-C7-C8 120°; C5-C7-C8-Cl9 -67°; hydrogen bond O6-H···O3 1.66 Å     0.00
2          H10-N1-C2-O3 -179°; N1-C2-C4-C5 -180°; C4-C5-O6-H13 0°; C4-C5-C7-C8 119°; C5-C7-C8-Cl9 -179°; hydrogen bond O6-H···O3 1.65 Å  1.08
3          H10-N1-C2-O3 5°; N1-C2-C4-C5 179°; C4-C5-O6-H13 0°; C4-C5-C7-C8 -2°; C5-C7-C8-Cl9 72°; hydrogen bond O6-H···O3 1.65 Å         4.85
4          H10-N1-C2-O3 -1°; N1-C2-C4-C5 179°; C4-C5-O6-H13 0°; C4-C5-C7-C8 1°; C5-C7-C8-Cl9 179°; hydrogen bond O6-H···O3 1.65 Å        5.80